# Electron affinities of radicals, calculated (isolated molecules, 298.15 K, from a machine-learned potential, ±0.5 kcal/mol)

radical	anion	electron affinity (kcal/mol)
[C]#CCC=Cc1cccc(Cl)c1	[C-]#CCC=Cc1cccc(Cl)c1	73.6